Computed positions (Å), relaxed molecules. Atoms in the order of the SMILES, hydrogens last

31
C11H16N2O2
C 2.877 -3.125 -2.401
O 1.983 -2.425 -1.542
C 1.664 -1.132 -1.816
C 2.279 -0.476 -3.034
N 1.859 0.889 -3.274
N 0.879 -0.490 -1.062
C 0.348 -1.188 0.096
C -0.509 -0.294 0.956
C -0.990 0.928 0.515
C -1.806 1.723 1.324
C -2.148 1.286 2.597
O -2.933 1.980 3.469
C -3.438 3.219 3.017
C -1.668 0.058 3.057
C -0.860 -0.715 2.243
H 2.979 -4.114 -1.970
H 2.474 -3.214 -3.409
H 3.854 -2.647 -2.437
H 3.365 -0.497 -2.932
H 2.049 -1.073 -3.919
H 2.001 1.421 -2.423
H 0.856 0.898 -3.411
H 1.163 -1.598 0.698
H -0.242 -2.049 -0.235
H -0.718 1.270 -0.473
H -2.159 2.670 0.945
H -4.060 3.092 2.128
H -4.042 3.612 3.828
H -2.630 3.918 2.794
H -1.937 -0.265 4.052
H -0.491 -1.664 2.615

SMILES: CO/C(CN)=N\Cc1ccc(OC)cc1


14
C4H6FNOS
C 1.244 0.114 -2.006
S 0.030 1.000 -1.031
O 0.740 2.064 -0.284
C -0.195 -0.338 0.200
F -0.771 -1.416 -0.428
C -1.091 0.176 1.308
C -1.180 -0.783 2.407
N -1.230 -1.553 3.268
H 1.516 0.762 -2.836
H 0.798 -0.807 -2.375
H 2.113 -0.081 -1.381
H 0.791 -0.621 0.570
H -2.088 0.368 0.911
H -0.676 1.115 1.675

SMILES: C[S@](=O)[C@H](F)CC#N


30
C12H16OS
C 4.736 -0.755 -0.577
C 3.308 -0.414 -0.927
O 2.964 -0.212 -2.070
C 2.341 -0.333 0.235
C 0.886 -0.211 -0.167
C 0.290 -1.449 -0.833
C -1.207 -1.149 -0.815
C -1.461 -0.429 0.534
C -2.440 0.699 0.445
C -3.616 0.849 1.125
C -4.293 2.065 0.824
C -3.614 2.825 -0.083
S -2.157 2.064 -0.575
C -0.051 0.006 1.022
H 5.373 -0.635 -1.448
H 5.089 -0.125 0.240
H 4.784 -1.788 -0.230
H 2.649 0.527 0.839
H 2.492 -1.209 0.875
H 0.788 0.625 -0.866
H 0.682 -1.622 -1.833
H 0.510 -2.329 -0.219
H -1.832 -2.034 -0.926
H -1.448 -0.475 -1.639
H -1.883 -1.136 1.248
H -3.982 0.110 1.823
H -5.236 2.360 1.257
H -3.889 3.782 -0.492
H -0.043 1.032 1.388
H 0.262 -0.638 1.847

SMILES: CC(=O)C[C@H]1CC[C@H](c2cccs2)C1


31
C13H16O2
C 4.704 0.231 -3.511
C 3.679 -0.506 -2.686
O 3.921 -1.569 -2.161
C 2.319 0.160 -2.569
C 1.452 -0.445 -1.517
C 0.802 0.275 -0.597
C -0.065 -0.264 0.459
C -0.043 -1.610 0.839
C -0.893 -2.068 1.836
C -1.774 -1.198 2.468
C -1.806 0.152 2.119
C -2.798 1.086 2.752
C -4.142 1.043 2.030
O -4.046 1.466 0.683
C -0.944 0.600 1.120
H 5.543 -0.421 -3.728
H 5.054 1.096 -2.946
H 4.262 0.605 -4.434
H 2.454 1.231 -2.409
H 1.855 0.060 -3.558
H 1.375 -1.524 -1.526
H 0.888 1.357 -0.624
H 0.654 -2.291 0.372
H -0.862 -3.109 2.128
H -2.431 -1.566 3.248
H -2.957 0.811 3.797
H -2.422 2.108 2.728
H -4.558 0.032 2.089
H -4.844 1.724 2.508
H -3.425 0.884 0.239
H -0.956 1.650 0.846

SMILES: CC(=O)C/C=C/c1cccc(CCO)c1